# Geometry of O=S(=O)(N[C@@H]1CCc2nc[nH]c21)c1ccccn1, C11H12N4O2S, computed (gas phase, Å, at the energy minimum)

30
O=S(=O)(N[C@@H]1CCc2nc[nH]c21)c1ccccn1
N -3.68 -2.03 0.88
O -0.99 1.31 -1.70
C 1.41 1.57 -0.78
C -3.98 -0.91 0.24
H 0.91 -2.53 1.04
C -1.82 -1.07 0.06
C 3.37 1.51 0.36
H 0.21 3.34 -0.70
H -1.42 -4.07 1.07
H 1.13 -1.27 -1.48
H 3.94 3.27 1.44
C 3.19 2.81 0.81
N -2.88 -0.28 -0.27
H 0.11 -3.09 -0.42
C -0.02 -2.49 0.47
N 2.49 0.88 -0.43
C -0.33 -1.04 0.01
H 0.08 -0.31 0.71
H -4.97 -0.53 0.09
O 0.92 0.67 -3.17
H -1.10 -2.90 2.35
H 4.24 0.94 0.64
N 0.23 -0.81 -1.34
C 2.05 3.50 0.43
C -1.24 -3.01 1.27
S 0.30 0.71 -1.89
H 1.88 4.51 0.77
H -2.84 0.54 -0.85
C 1.12 2.87 -0.38
C -2.32 -2.11 0.76

Rotational constants (GHz): 0.736, 0.251, 0.236